## Effects of one substituent, calculated (isolated molecules, 298.15 K, from a machine-learned potential, ±0.02 eV)

### Bond dissociation enthalpy

| substituent | molecule | product | bond dissociation enthalpy (eV) |
| --- | --- | --- | --- |
| dimethylamino | CN(C)c1nc(C#N)c[nH]1 | CN(C)C1=NC(C#N)=C[N]1 + [H] | 3.344 |
| mercapto | N#Cc1c[nH]c(S)n1 | N#CC1=C[N]C(S)=N1 + [H] | 3.864 |
| hydroxy | N#Cc1c[nH]c(O)n1 | N#CC1=C[N]C(O)=N1 + [H] | 3.904 |
| vinyl | C=Cc1nc(C#N)c[nH]1 | C=CC1=NC(C#N)=C[N]1 + [H] | 3.962 |
| acetamido | CC(=O)Nc1nc(C#N)c[nH]1 | CC(=O)NC1=NC(C#N)=C[N]1 + [H] | 4.008 |
| cyclopropyl | N#Cc1c[nH]c(C2CC2)n1 | N#CC1=C[N]C(C2CC2)=N1 + [H] | 4.014 |
| fluoro | N#Cc1c[nH]c(F)n1 | N#CC1=C[N]C(F)=N1 + [H] | 4.019 |
| chloro | N#Cc1c[nH]c(Cl)n1 | N#CC1=C[N]C(Cl)=N1 + [H] | 4.106 |
| bromo | N#Cc1c[nH]c(Br)n1 | N#CC1=C[N]C(Br)=N1 + [H] | 4.130 |
| methyl | Cc1nc(C#N)c[nH]1 | CC1=NC(C#N)=C[N]1 + [H] | 4.151 |
| ethyl | CCc1nc(C#N)c[nH]1 | CCC1=NC(C#N)=C[N]1 + [H] | 4.153 |
| benzyl | N#Cc1c[nH]c(Cc2ccccc2)n1 | N#CC1=C[N]C(Cc2ccccc2)=N1 + [H] | 4.212 |
| hydroxymethyl | N#Cc1c[nH]c(CO)n1 | N#CC1=C[N]C(CO)=N1 + [H] | 4.213 |
| aminomethyl | N#Cc1c[nH]c(CN)n1 | N#CC1=C[N]C(CN)=N1 + [H] | 4.264 |
| cyano | N#Cc1c[nH]c(C#N)n1 | N#CC1=C[N]C(C#N)=N1 + [H] | 4.291 |
| H | N#Cc1c[nH]cn1 | N#CC1=C[N]C=N1 + [H] | 4.292 |
| formyl | N#Cc1c[nH]c(C=O)n1 | N#CC1=C[N]C(C=O)=N1 + [H] | 4.524 |
| methoxycarbonyl | COC(=O)c1nc(C#N)c[nH]1 | COC(=O)C1=NC(C#N)=C[N]1 + [H] | 4.527 |
| acetyl | CC(=O)c1nc(C#N)c[nH]1 | CC(=O)C1=NC(C#N)=C[N]1 + [H] | 4.561 |
| carbamoyl | N#Cc1c[nH]c(C(N)=O)n1 | N#CC1=C[N]C(C(N)=O)=N1 + [H] | 4.581 |

| substituent | molecule | product | bond dissociation enthalpy (eV) |
| --- | --- | --- | --- |
| hydroxymethyl | [N-]=[N+]=CCCO | [N-]=[N+]=[C]CCO + [H] | 4.112 |
| tert-butyl | CC(C)(C)CC=[N+]=[N-] | CC(C)(C)C[C]=[N+]=[N-] + [H] | 4.115 |
| 2-hydroxyethyl | [N-]=[N+]=CCCCO | [N-]=[N+]=[C]CCCO + [H] | 4.123 |
| 4-aminophenyl | [N-]=[N+]=CCc1ccc(N)cc1 | [N-]=[N+]=[C]Cc1ccc(N)cc1 + [H] | 4.126 |
| allyl | C=CCCC=[N+]=[N-] | C=CCC[C]=[N+]=[N-] + [H] | 4.128 |
| methyl | CCC=[N+]=[N-] | CC[C]=[N+]=[N-] + [H] | 4.128 |
| cyclobutyl | [N-]=[N+]=CCC1CCC1 | [N-]=[N+]=[C]CC1CCC1 + [H] | 4.129 |
| dimethylamino | CN(C)CC=[N+]=[N-] | CN(C)C[C]=[N+]=[N-] + [H] | 4.140 |
| ethyl | CCCC=[N+]=[N-] | CCC[C]=[N+]=[N-] + [H] | 4.143 |
| methoxymethyl | COCCC=[N+]=[N-] | COCC[C]=[N+]=[N-] + [H] | 4.144 |
| 2-furyl | [N-]=[N+]=CCc1ccco1 | [N-]=[N+]=[C]Cc1ccco1 + [H] | 4.149 |
| benzyl | [N-]=[N+]=CCCc1ccccc1 | [N-]=[N+]=[C]CCc1ccccc1 + [H] | 4.152 |
| 4-(trifluoromethyl)phenyl | [N-]=[N+]=CCc1ccc(C(F)(F)F)cc1 | [N-]=[N+]=[C]Cc1ccc(C(F)(F)F)cc1 + [H] | 4.153 |
| 4-cyanophenyl | N#Cc1ccc(CC=[N+]=[N-])cc1 | N#Cc1ccc(C[C]=[N+]=[N-])cc1 + [H] | 4.160 |
| acetyl | CC(=O)CC=[N+]=[N-] | CC(=O)C[C]=[N+]=[N-] + [H] | 4.160 |
| propargyl | C#CCCC=[N+]=[N-] | C#CCC[C]=[N+]=[N-] + [H] | 4.163 |
| formyl | [N-]=[N+]=CCC=O | [N-]=[N+]=[C]CC=O + [H] | 4.173 |
| phenoxy | [N-]=[N+]=CCOc1ccccc1 | [N-]=[N+]=[C]COc1ccccc1 + [H] | 4.177 |
| bromo | [N-]=[N+]=CCBr | [N-]=[N+]=[C]CBr + [H] | 4.236 |
| trifluoromethoxy | [N-]=[N+]=CCOC(F)(F)F | [N-]=[N+]=[C]COC(F)(F)F + [H] | 4.251 |

### Proton affinity

| substituent | molecule | product | proton affinity (eV) |
| --- | --- | --- | --- |
| H | NC(=O)N[SiH3] | NC(=[OH+])N[SiH3] | 9.095 |
| hydroxymethyl | O=C(N[SiH3])NCO | OCNC(=[OH+])N[SiH3] | 9.233 |
| cyclopropyl | O=C(N[SiH3])NC1CC1 | [OH+]=C(N[SiH3])NC1CC1 | 9.374 |
| methoxymethyl | COCNC(=O)N[SiH3] | COCNC(=[OH+])N[SiH3] | 9.412 |
| trimethylsilyl | C[Si](C)(C)NC(=O)N[SiH3] | C[Si](C)(C)NC(=[OH+])N[SiH3] | 9.414 |
| allyl | C=CCNC(=O)N[SiH3] | C=CCNC(=[OH+])N[SiH3] | 9.435 |